**Computed reaction energies (isolated molecules, 298.15 K, from a machine-learned potential, ±3 kJ/mol)**

reaction	type	reaction enthalpy (kJ/mol)	Gibbs energy of reaction (kJ/mol)
CC(CCC(C)(C)C)S(C)(=O)=O + ClCl → CC(CCC(C)(C)C)S(=O)(=O)CCl + Cl	chlorination of a saturated carbon	-95	-90
CC(CCC(C)(C)C)S(C)(=O)=O + C → CC(C)S(C)(=O)=O + CCC(C)(C)C	exchange of groups with methane	10	-1